**Electron affinities of radicals (computed, isolated molecules, 298.15 K, ±1.9 kJ/mol)**

radical: anion, electron affinity (kJ/mol)
N#C[C](N)CCN: N#C[C-](N)CCN, 87.2
N#C[C](O)CC1CC1: N#C[C-](O)CC1CC1, 102.5
N#C[C](O)CC1CO1: N#C[C-](O)CC1CO1, 112.9
CCNC(=O)[C](C)CC: CCNC(=O)[C-](C)CC, 116.6
N#C[C](N)CCCl: N#C[C-](N)CCCl, 122.4
N#CC(N)CC[NH]: N#CC(N)CC[NH-], 134.7
N#C[CH]C[SiH3]: N#C[CH-]C[SiH3], 145.5
N#C[C](N)CC(=O)O: N#C[C-](N)CC(=O)O, 157.8
N#C[CH]CC1CO1: N#C[CH-]CC1CO1, 160.3
N#CC([NH])CCN: N#CC([NH-])CCN, 160.4
N#CC[C](O)C#N: N#CC[C-](O)C#N, 174.0
N#C[CH]CC(F)(F)F: N#C[CH-]CC(F)(F)F, 188.6
N#CC([NH])CCCl: N#CC([NH-])CCCl, 190.3
CC[C](S)C(=O)NCS: CC[C-](S)C(=O)NCS, 199.4
N#CC(N)[CH]C(=O)O: N#CC(N)[CH-]C(=O)O, 246.9
CCC(S)C(=O)NC[S]: CCC(S)C(=O)NC[S-], 257.9
N#C[CH]C(O)C#N: N#C[CH-]C(O)C#N, 262.5
CC[N]C(=O)C(C)CC: CC[N-]C(=O)C(C)CC, 262.7
CCC([S])C(=O)NCS: CCC([S-])C(=O)NCS, 273.2
N#CC([O])CC1CC1: N#CC([O-])CC1CC1, 276.2
N#CC([O])CC1CO1: N#CC([O-])CC1CO1, 296.3
CCC(S)C(=O)[N]CS: CCC(S)C(=O)[N-]CS, 319.7
N#CCC([O])C#N: N#CCC([O-])C#N, 344.5
N#CC([O])C[N+](=O)[O-]: N#CC([O-])C[N+](=O)[O-], 348.4
N#CC(N)CC([O])=O: N#CC(N)CC(=O)[O-], 396.2